**Geometry and vibrations (computed, gas phase, Å, at the energy minimum)**

C#CC[C@@H](O)/C=C\C(=O)C(=C)C, C10H12O2:

24
C#CC[C@@H](O)/C=C\C(=O)C(=C)C C10H12O2
C -2.1996 2.2540 0.5575
C -1.3311 0.0855 -0.2215
C -0.5291 -0.1102 1.0078
C 0.6488 -0.7486 1.0258
H -3.8268 2.1157 -1.4829
H -1.5003 2.2593 1.3799
C 3.5561 -0.5032 0.5403
C 1.3420 -1.3442 -0.1758
H -2.8495 3.1122 0.4571
C -3.1864 1.2372 -1.4958
H -2.6232 1.2175 -2.4272
H 4.6915 1.3553 1.1678
O 0.7316 -2.5596 -0.5646
H 1.3113 -0.6245 -0.9993
H -3.8063 0.3418 -1.4866
C -2.2554 1.2478 -0.3236
H -0.1371 -2.3014 -0.8993
C 2.7946 -1.6809 0.1351
H 3.2401 -2.1324 -0.7500
H 2.8149 -2.4310 0.9277
C 4.1522 0.4891 0.8764
H 1.1524 -0.8586 1.9800
O -1.2586 -0.6988 -1.1611
H -0.9319 0.2783 1.9323

Vibrational wavenumbers, cm⁻¹: 29, 43, 75, 91, 145, 150, 173, 196, 279, 298, 325, 342, 381, 399, 432, 488, 500, 561, 616, 644, 647, 653, 662, 742, 814, 857, 894, 948, 957, 966, 1003, 1015, 1051, 1072, 1083, 1108, 1117, 1197, 1247, 1288, 1343, 1349, 1365, 1417, 1428, 1449, 1462, 1481, 1485, 1498, 1658, 1679, 1702, 2177, 3026, 3051, 3056, 3109, 3120, 3142, 3154, 3157, 3195, 3248, 3466, 3729
Zero-point energy: 5.296 eV
Entropy at 298.15 K (vibrations below 60 cm^-1 counted as 60): 472.8 J/(mol K)
Rotational constants (GHz): 1.680, 0.478, 0.408

C#CC[C@@H](O)/C=C\C(=O)C(C)(C)C, C11H16O2:

29
C#CC[C@@H](O)/C=C\C(=O)C(C)(C)C C11H16O2
C 2.3546 1.1675 -1.9001
H 1.3542 2.2345 0.4437
H 2.6948 2.1015 -2.3475
C 0.9003 1.3120 -1.4727
H 0.3947 2.5219 -3.1805
H 2.9924 0.9367 -1.0485
H -0.6029 -3.4741 2.7980
H 1.1369 3.3718 -0.8888
H 2.4723 0.3676 -2.6282
C 0.4184 0.0081 -0.8455
H -0.2674 2.6038 -0.1487
C -0.5260 -2.0195 1.2379
H -1.6292 0.7619 -0.5782
O 1.1303 -0.9853 -0.8319
C -1.4816 -1.6968 3.4969
C -1.2261 -2.6604 2.4300
H -1.0133 1.7687 -2.4378
H -1.8545 -0.1560 5.1169
C 0.0319 1.6128 -2.7005
C -1.3532 -0.8962 0.6587
C -1.6788 -0.8709 4.3524
H -2.1650 -3.0991 2.0877
H 0.2637 -2.6710 -0.3661
H 0.0876 0.8010 -3.4259
H 0.4371 -1.6157 1.5656
H -2.3692 -0.8045 1.0274
O -0.3262 -3.0549 0.2962
C -0.9427 -0.0104 -0.2602
C 0.7669 2.4447 -0.4504

Vibrational wavenumbers, cm⁻¹: 24, 36, 76, 91, 134, 154, 180, 195, 227, 249, 267, 282, 309, 340, 347, 360, 378, 379, 439, 471, 500, 556, 623, 633, 644, 656, 726, 800, 828, 850, 902, 955, 961, 965, 968, 1002, 1032, 1044, 1051, 1081, 1109, 1111, 1198, 1243, 1250, 1263, 1286, 1313, 1347, 1361, 1402, 1407, 1425, 1433, 1457, 1485, 1485, 1489, 1491, 1507, 1512, 1525, 1658, 1721, 2176, 3022, 3034, 3035, 3044, 3057, 3110, 3110, 3112, 3118, 3120, 3121, 3133, 3152, 3192, 3463, 3724
Zero-point energy: 6.690 eV
Entropy at 298.15 K (vibrations below 60 cm^-1 counted as 60): 502.8 J/(mol K)
Rotational constants (GHz): 1.457, 0.398, 0.355

C#CC[C@@H](O)/C=C/C(=O)C(F)(F)F, C8H7F3O2:

20
C#CC[C@@H](O)/C=C/C(=O)C(F)(F)F C8H7F3O2
H -1.0651 -1.2661 0.7160
C 0.8865 -1.0048 0.0227
C -0.4007 -0.6617 0.1081
C -1.6232 1.4693 0.4545
H -3.0378 4.4007 -1.3587
C 2.8783 -2.4783 0.5896
O 0.7018 -2.9156 1.4447
H -2.3905 0.9462 1.0263
H -1.8120 0.1518 -1.2273
H 1.5801 -0.4334 -0.5762
C -1.0043 0.5140 -0.5789
H -0.8444 1.7894 1.1476
O -0.0147 1.1613 -1.3426
C 1.3723 -2.1894 0.7537
F 3.1782 -2.6259 -0.7054
F 3.2487 -3.5682 1.2325
C -2.6362 3.5666 -0.8385
C -2.2014 2.6309 -0.2149
H -0.4071 1.9599 -1.7079
F 3.5917 -1.4466 1.0548

Vibrational wavenumbers, cm⁻¹: 28, 32, 58, 70, 114, 130, 155, 227, 247, 257, 328, 341, 372, 387, 416, 447, 519, 533, 591, 626, 652, 670, 729, 750, 853, 878, 887, 954, 984, 1017, 1050, 1085, 1163, 1187, 1223, 1248, 1253, 1286, 1314, 1329, 1368, 1390, 1445, 1473, 1695, 1783, 2175, 2991, 3054, 3104, 3168, 3220, 3460, 3803
Zero-point energy: 3.752 eV
Entropy at 298.15 K (vibrations below 60 cm^-1 counted as 60): 485.3 J/(mol K)
Rotational constants (GHz): 2.227, 0.288, 0.274

C#CC[C@@H](O)/C=C\C(=O)C(F)(F)F, C8H7F3O2:

20
C#CC[C@@H](O)/C=C\C(=O)C(F)(F)F C8H7F3O2
O 1.0378 -1.5122 -0.1765
C -0.3115 -0.2516 -1.6943
C 0.4097 1.3345 1.1186
O -2.0206 1.1613 1.1312
F 1.7289 -3.3015 -1.9769
H 1.3038 0.8133 0.7804
H -1.9386 1.2552 2.0853
C 0.5848 -1.3392 -1.2832
F -0.1588 -2.8707 -2.9251
C 0.9497 -2.3307 -2.4093
H -1.6043 1.3189 -1.2183
H -0.4911 -0.1415 -2.7544
C -0.9373 0.5590 -0.8288
C 0.4142 1.4540 2.5737
F 1.5818 -1.6843 -3.3961
H 0.3026 1.5993 4.8334
H -0.7450 -0.4718 1.0344
C -0.8330 0.5508 0.6621
H 0.3920 2.3281 0.6691
C 0.3350 1.5292 3.7745

Vibrational wavenumbers, cm⁻¹: 26, 35, 51, 106, 130, 135, 156, 212, 266, 328, 335, 366, 371, 390, 431, 440, 522, 532, 570, 598, 647, 667, 717, 754, 820, 848, 883, 959, 1012, 1045, 1050, 1074, 1112, 1188, 1216, 1251, 1255, 1283, 1306, 1345, 1366, 1406, 1467, 1474, 1676, 1773, 2173, 3051, 3062, 3118, 3172, 3202, 3460, 3797
Zero-point energy: 3.758 eV
Entropy at 298.15 K (vibrations below 60 cm^-1 counted as 60): 478.1 J/(mol K)
Rotational constants (GHz): 1.774, 0.352, 0.322

C#CC[C@@H](O)/C=C/C(=O)C1CCC1, C11H14O2:

27
C#CC[C@@H](O)/C=C/C(=O)C1CCC1 C11H14O2
H -3.4686 3.1804 1.5473
C 0.0080 1.4858 0.0200
H -1.1507 4.1107 1.6180
H 3.4667 -1.9281 -0.6742
C -1.1722 2.0146 0.7812
H 3.0331 -6.1522 -0.5050
H -3.1591 0.9427 0.4940
H -2.4818 1.7148 -0.9538
H -0.6682 -0.5946 0.4030
O 0.2312 -2.7211 -0.2305
C 1.3126 -2.0488 -0.8364
C 1.1162 -0.5773 -0.7083
C -1.4536 3.5251 0.7542
H 1.3641 -2.2997 -1.9031
H 2.6270 -2.1700 0.8595
C 2.9276 -5.0995 -0.4153
H -1.0232 3.9640 -0.1438
H 0.4233 -3.6628 -0.2625
H -1.1584 1.6088 1.7951
O 0.8157 2.2190 -0.5170
C 2.6461 -2.4597 -0.1916
C 2.8464 -3.9015 -0.3047
C -2.5667 1.7785 0.1307
H -3.5279 3.8095 -0.1085
C 0.1016 0.0027 -0.0662
H 1.8660 0.0564 -1.1699
C -2.9551 3.2023 0.5876

Vibrational wavenumbers, cm⁻¹: 26, 32, 57, 70, 108, 109, 144, 156, 205, 248, 304, 327, 343, 379, 388, 438, 532, 564, 624, 648, 664, 671, 742, 786, 823, 850, 878, 903, 940, 947, 960, 966, 985, 1015, 1034, 1047, 1056, 1109, 1152, 1168, 1209, 1225, 1233, 1249, 1253, 1262, 1276, 1280, 1288, 1318, 1327, 1371, 1393, 1443, 1471, 1486, 1492, 1518, 1694, 1751, 2173, 2993, 3056, 3056, 3064, 3070, 3080, 3106, 3121, 3132, 3144, 3163, 3197, 3460, 3806
Zero-point energy: 6.110 eV
Entropy at 298.15 K (vibrations below 60 cm^-1 counted as 60): 496.0 J/(mol K)
Rotational constants (GHz): 2.638, 0.273, 0.256

C#CC[C@@H](O)/C=C\C(=O)C1CCC1, C11H14O2:

27
C#CC[C@@H](O)/C=C\C(=O)C1CCC1 C11H14O2
H -0.5058 2.0346 -0.2625
H 3.6952 -0.3866 -2.6113
C 0.8061 0.5610 -2.0392
H 2.4503 1.8279 -1.1060
C 1.4702 -0.4037 -3.0344
C -1.3469 0.6373 1.0505
H 1.4110 -1.4235 -2.6594
H -0.8002 -1.3916 1.3972
C -0.7257 0.9893 -0.0841
H -3.1429 -0.2169 2.9402
C -1.2498 -0.3194 3.8489
H -1.6212 1.4270 1.7417
H 3.0555 1.0638 -3.4046
H 2.3734 0.1386 -0.5653
H 0.4461 1.4725 -2.5209
C -1.7017 -0.7735 1.4603
H 1.1243 -0.3804 -4.0642
H -2.3035 -1.4465 -0.2162
C -2.2313 -0.8148 2.8884
C -0.2530 0.0395 -1.1151
C 2.2062 0.8119 -1.4057
C -0.4120 0.0994 4.6077
O -2.7215 -1.3136 0.6451
H 0.3182 0.4595 5.2886
H -2.5041 -1.8423 3.1239
O -0.6635 -1.1092 -1.1962
C 2.8269 0.2596 -2.7076

Vibrational wavenumbers, cm⁻¹: 20, 33, 71, 88, 108, 131, 148, 176, 264, 286, 297, 341, 345, 394, 452, 494, 565, 579, 628, 645, 655, 695, 737, 771, 804, 822, 866, 906, 941, 946, 965, 966, 1000, 1025, 1040, 1052, 1081, 1106, 1120, 1167, 1199, 1210, 1232, 1249, 1252, 1263, 1279, 1281, 1285, 1347, 1357, 1381, 1427, 1459, 1485, 1486, 1493, 1519, 1660, 1727, 2176, 3019, 3056, 3057, 3065, 3072, 3081, 3110, 3123, 3133, 3145, 3150, 3174, 3464, 3718
Zero-point energy: 6.129 eV
Entropy at 298.15 K (vibrations below 60 cm^-1 counted as 60): 484.7 J/(mol K)
Rotational constants (GHz): 1.548, 0.376, 0.329